A distorted molecule: calculated positions (Å) and forces (kcal/mol/Å, ±0.2); atoms in the order of the SMILES, hydrogens last

O=C1[C@H](C2CC2)CC[C@@H]1F:

Energy above the relaxed shape: 6.5 kcal/mol

atom	x (Å)	y (Å)	z (Å)	Fx (kcal/mol/Å)	Fy (kcal/mol/Å)	Fz (kcal/mol/Å)
O1	1.144	-2.163	-0.079	-16.0	33.4	6.8
C2	1.080	-0.962	0.165	54.4	-53.3	-13.9
C3	-0.110	-0.080	0.266	-13.4	16.4	-37.4
C4	-1.115	-0.307	-0.863	3.5	-6.2	6.0
C5	-2.106	-1.433	-0.727	7.3	38.7	14.9
C6	-2.561	0.028	-0.642	2.2	-12.8	20.7
C7	0.492	1.338	0.314	-23.1	0.0	18.1
C8	1.804	1.132	1.036	30.2	0.0	-11.3
C9	2.402	-0.155	0.404	-55.5	38.1	6.6
F10	2.963	0.156	-0.815	0.8	-1.1	-6.4
H11	-0.573	-0.328	1.191	-13.2	-2.8	22.8
H12	-0.744	-0.131	-1.865	3.8	0.9	1.9
H13	-2.048	-2.029	0.153	-1.8	-2.9	13.7
H14	-2.377	-1.968	-1.575	-7.4	-17.5	-32.6
H15	-3.140	0.437	-1.457	1.4	-1.0	1.9
H16	-2.821	0.375	0.364	0.2	-0.2	-12.6
H17	0.629	1.685	-0.696	4.9	4.2	-8.4
H18	-0.171	2.058	0.834	8.0	-9.8	-7.7
H19	1.659	1.007	2.099	-4.5	-8.3	7.4
H20	2.498	1.963	0.946	1.2	2.1	-4.2
H21	3.121	-0.644	0.997	17.3	-17.8	13.7